**Conformers of CC(=O)OCC(=O)OC(=O)CN, calculated (isolated molecules, atoms numbered as in the SMILES, hydrogens last, ±0.4 kJ/mol)**

{"conformer": "1", "shape": "C1-C2-O4-C5 -175°; C2-O4-C5-C6 72°; O4-C5-C6-O7 8°; C5-C6-O8-C9 -156°; C6-O8-C9-O10 35°", "relative_energy_kj_per_mol": 0.00}
{"conformer": "2", "shape": "C1-C2-O4-C5 179°; C2-O4-C5-C6 -60°; O4-C5-C6-O7 160°; C5-C6-O8-C9 163°; C6-O8-C9-O10 151°", "relative_energy_kj_per_mol": 0.75}
{"conformer": "3", "shape": "C1-C2-O4-C5 -176°; C2-O4-C5-C6 65°; O4-C5-C6-O7 23°; C5-C6-O8-C9 -179°; C6-O8-C9-O10 98°", "relative_energy_kj_per_mol": 1.26}
{"conformer": "4", "shape": "C1-C2-O4-C5 -177°; C2-O4-C5-C6 70°; O4-C5-C6-O7 16°; C5-C6-O8-C9 -25°; C6-O8-C9-O10 -11°", "relative_energy_kj_per_mol": 5.40}
{"conformer": "5", "shape": "C1-C2-O4-C5 -179°; C2-O4-C5-C6 69°; O4-C5-C6-O7 -163°; C5-C6-O8-C9 53°; C6-O8-C9-O10 17°", "relative_energy_kj_per_mol": 6.04}